**Conformers of C=C/N=C\C=C/c1ccc(C)cc1 (computed, gas phase, atoms numbered as in the SMILES, hydrogens last, machine-learned potential, ±0.1 kcal/mol)**

conformer,shape,energy above the lowest (kcal/mol)
1,C1-C2-N3-C4 169°; N3-C4-C5-C6 166°; C5-C6-C7-C8 147°,0.00
2,C1-C2-N3-C4 169°; N3-C4-C5-C6 167°; C5-C6-C7-C8 -36°,0.00
3,C1-C2-N3-C4 -169°; N3-C4-C5-C6 -165°; C5-C6-C7-C8 35°,0.02